Computed enthalpies of isomers (isolated molecules, 298.15 K):

**C20H35NS (±1.3 kJ/mol)**

isomer: relative enthalpy (kJ/mol)
C[C@H]1CC[C@@]2(N)CCCC[C@H]2[C@H]1[C@H](C)[C@]12CC[C@@H]1CCCS2: 70.6
C[C@H]1CC[C@]2(N)CCCC[C@@H]2[C@H]1[C@@H](C)[C@@]12CC[C@H]1CCCS2: 84.4
C[C@H]1CC[C@]2(N)CCCC[C@H]2[C@@H]1[C@H](C)[C@]12CC[C@@H]1CCCS2: 81.6
C[C@H]1CC[C@]2(N)CCCC[C@H]2[C@@H]1[C@H](C)[C@@]12CC[C@@H]1CCCS2: 0.0

**C14H11ClS (±3 kJ/mol)**

Clc1ccc(CC=C=Cc2cccs2)cc1: 126.8
C=C(/C=C/c1cccs1)c1ccc(Cl)cc1: 58.4
Clc1ccc(C2=C[C@H](c3cccs3)C2)cc1: 101.2
Clc1ccc([C@H]2C=C(c3cccs3)C2)cc1: 99.8
Clc1ccc(/C=C/C=C/c2cccs2)cc1: 45.7
S=C(Cc1ccccc1)c1ccc(Cl)cc1: 0.0
C=C(/C=C/c1ccc(Cl)cc1)c1cccs1: 60.4
Clc1ccc([C@H]2[C@H]3[C@H](c4cccs4)[C@@H]23)cc1: 188.8

**C4H6N2 (±1.2 kJ/mol)**

Cc1cn[nH]c1: 55.2
NC#CN1CC1: 345.8
Cc1c[nH]cn1: 0.0
Cn1cccn1: 70.7
Nc1cc[nH]c1: 40.4